Effects of one substituent, computed (gas phase)

**Length of the C-C bond**

substituent: molecule; length of the C-C bond (Å)
- dimethylphosphino: CP(C)CC(=O)NCCCO; 1.503
- H: CC(=O)NCCCO; 1.510
- benzyl: O=C(CCc1ccccc1)NCCCO; 1.511
- 4-fluorophenyl: O=C(Cc1ccc(F)cc1)NCCCO; 1.520
- mercapto: O=C(CS)NCCCO; 1.520
- acetyl: CC(=O)CC(=O)NCCCO; 1.521
- ethynyl: C#CCC(=O)NCCCO; 1.525

- bromo: CC(=O)CCCBr; 1.514
- chloro: CC(=O)CCCCl; 1.515
- allyl: C=CCCCCC(C)=O; 1.522
- H: CCCC(C)=O; 1.523
- mercapto: CC(=O)CCCS; 1.523
- acetamido: CC(=O)CCCNC(C)=O; 1.524
- cyclopropyl: CC(=O)CCCC1CC1; 1.524
- tert-butyl: CC(=O)CCCC(C)(C)C; 1.524
- trifluoromethyl: CC(=O)CCCC(F)(F)F; 1.527
- chloromethyl: CC(=O)CCCCCl; 1.527
- aminomethyl: CC(=O)CCCCN; 1.527
- 2-hydroxyethyl: CC(=O)CCCCCO; 1.531

**Length of the N:O bond**

substituent: molecule; length of the N:O bond (Å)
- silyl: OCCc1cc([SiH3])on1; 1.389
- H: OCCc1ccon1; 1.390
- 4-(trifluoromethyl)phenyl: OCCc1cc(-c2ccc(C(F)(F)F)cc2)on1; 1.391
- cyclopropyl: OCCc1cc(C2CC2)on1; 1.393
- tert-butyl: CC(C)(C)c1cc(CCO)no1; 1.393
- 2-furyl: OCCc1cc(-c2ccco2)on1; 1.394
- chloromethyl: OCCc1cc(CCl)on1; 1.395
- hydroxy: OCCc1cc(O)on1; 1.411